Computed conformers (gas phase, atoms numbered as in the SMILES, hydrogens last, machine-learned potential, ±0.004 eV)

**CN(C)[C@H](c1ccccc1)C1CCC1**

conformer: shape | ΔE (eV)
- 1: C1-N2-C4-C5 175°; N2-C4-C5-C6 -52°; N2-C4-C11-C12 172° | 0.000
- 2: C1-N2-C4-C5 61°; N2-C4-C5-C6 -83°; N2-C4-C11-C12 -166° | 0.031
- 3: C1-N2-C4-C5 -64°; N2-C4-C5-C6 -41°; N2-C4-C11-C12 166° | 0.034
- 4: C1-N2-C4-C5 68°; N2-C4-C5-C6 -107°; N2-C4-C11-C12 -176° | 0.106
- 5: C1-N2-C4-C5 41°; N2-C4-C5-C6 -92°; N2-C4-C11-C12 37° | 0.148

**O[C@H]1CCNc2nc(Cl)ncc21**

conformer: shape; ΔE (eV)
- 1: H13-O1-C2-C3 -164°; 0.000
- 2: H13-O1-C2-C3 68°; 0.063

**C=C[C@H](OC#N)c1cccs1**

conformer: shape | ΔE (eV)
- 1: C1-C2-C3-O4 6°; C2-C3-O4-C5 173°; C2-C3-C7-C8 -145° | 0.000
- 2: C1-C2-C3-O4 144°; C2-C3-O4-C5 172°; C2-C3-C7-C8 -132° | 0.020
- 3: C1-C2-C3-O4 0°; C2-C3-O4-C5 -75°; C2-C3-C7-C8 35° | 0.026
- 4: C1-C2-C3-O4 -114°; C2-C3-O4-C5 -65°; C2-C3-C7-C8 32° | 0.030
- 5: C1-C2-C3-O4 -111°; C2-C3-O4-C5 69°; C2-C3-C7-C8 -19° | 0.032

**C=CNCOB(O)c1ccc(Sc2ccon2)c(C#N)c1**

- 1: C1-C2-N3-C4 -147°; C2-N3-C4-O5 -73°; N3-C4-O5-B6 -52°; C4-O5-B6-O7 13°; O5-B6-O7-H28 11° | 0.000
- 2: C1-C2-N3-C4 151°; C2-N3-C4-O5 -65°; N3-C4-O5-B6 -125°; C4-O5-B6-O7 -3°; O5-B6-O7-H28 176° | 0.000
- 3: C1-C2-N3-C4 149°; C2-N3-C4-O5 -89°; N3-C4-O5-B6 42°; C4-O5-B6-O7 -7°; O5-B6-O7-H28 -4° | 0.012
- 4: C1-C2-N3-C4 6°; C2-N3-C4-O5 70°; N3-C4-O5-B6 -161°; C4-O5-B6-O7 -168°; O5-B6-O7-H28 1° | 0.129

**NCOCCn1nnnc1NS(=O)(=O)c1cccnc1**

- 1: H21-N1-C2-O3 -93°; N1-C2-O3-C4 -64°; C2-O3-C4-C5 170°; O3-C4-C5-N6 -82°; C4-C5-N6-N7 -131°; hydrogen bond N11-H···O3 1.79 Å | 0.000
- 2: H21-N1-C2-O3 57°; N1-C2-O3-C4 72°; C2-O3-C4-C5 173°; O3-C4-C5-N6 -64°; C4-C5-N6-N7 -102°; hydrogen bond N11-H···O3 1.96 Å | 0.006
- 3: H21-N1-C2-O3 -155°; N1-C2-O3-C4 157°; C2-O3-C4-C5 -82°; O3-C4-C5-N6 -57°; C4-C5-N6-N7 -96°; hydrogen bond N11-H···N1 1.91 Å | 0.011
- 4: H21-N1-C2-O3 -108°; N1-C2-O3-C4 -82°; C2-O3-C4-C5 90°; O3-C4-C5-N6 60°; C4-C5-N6-N7 93°; hydrogen bond N11-H···N1 1.89 Å | 0.020
- 5: H21-N1-C2-O3 87°; N1-C2-O3-C4 66°; C2-O3-C4-C5 -170°; O3-C4-C5-N6 66°; C4-C5-N6-N7 101°; hydrogen bond N11-H···O3 2.00 Å | 0.121